# Isomers of C9H8F2OS (computed, gas phase, 298.15 K, ±0.2 kcal/mol)

isomer	relative enthalpy (kcal/mol)
O=C(/C=C\c1cccs1)CC(F)F	4.2
O=C(/C=C/c1cccs1)CC(F)F	0.0